Reaction enthalpies from bond strengths (calculated, gas phase, 298.15 K, bond dissociation enthalpies in kcal/mol, ±0.5 kcal/mol)

CCC(C)CCC1CC1 + Cl (hydrogen chloride) → CCC(Cl)CCC1CC1 + C (methane): ΔH -0.8 kcal/mol
  broken: C-C in CCC(C)CCC1CC1 87.4, Cl-H in Cl (hydrogen chloride) 103.0
  formed: C-Cl in CCC(Cl)CCC1CC1 86.5, C-H in C (methane) 104.7

C#CN1CC(SC)CC1=O + N (ammonia) → CSC1CC(=O)N(N)C1 + C#C (acetylene): ΔH 21.5 kcal/mol
  broken: N-C in C#CN1CC(SC)CC1=O 122.8, N-H in N (ammonia) 107.2
  formed: N-N in CSC1CC(=O)N(N)C1 75.3, C-H in C#C (acetylene) 133.2

CCCNC(=O)CBr + [H][H] (hydrogen) → O=CCBr + CCCN: ΔH 14.0 kcal/mol
  broken: C-N in CCCNC(=O)CBr 98.0, H-H in [H][H] (hydrogen) 104.1
  formed: C-H in O=CCBr 88.7, N-H in CCCN 99.4

OCCc1cccc(Br)c1 + C (methane) → Cc1cccc(Br)c1 + CCO (ethanol): ΔH 3.5 kcal/mol
  broken: C-C in OCCc1cccc(Br)c1 104.2, C-H in C (methane) 104.7
  formed: C-C in Cc1cccc(Br)c1 103.5, C-H in CCO (ethanol) 101.9

CC(=O)c1cc(Cc2ccccc2)oc1[N+](=O)[O-] + ClCl (chlorine) → Cl (hydrogen chloride) + CC(=O)c1cc(Cc2ccc(Cl)cc2)oc1[N+](=O)[O-]: ΔH -28.9 kcal/mol
  broken: H-C in CC(=O)c1cc(Cc2ccccc2)oc1[N+](=O)[O-] 113.2, Cl-Cl in ClCl (chlorine) 57.8
  formed: H-Cl in Cl (hydrogen chloride) 103.0, C-Cl in CC(=O)c1cc(Cc2ccc(Cl)cc2)oc1[N+](=O)[O-] 96.9

CC(C)CNC(=O)c1cccc(C(C)C)c1 + [H][H] (hydrogen) → CC(C)CNC=O + CC(C)c1ccccc1 (isopropylbenzene): ΔH -1.0 kcal/mol
  broken: C-C in CC(C)CNC(=O)c1cccc(C(C)C)c1 101.3, H-H in [H][H] (hydrogen) 104.1
  formed: C-H in CC(C)CNC=O 94.1, C-H in CC(C)c1ccccc1 (isopropylbenzene) 112.3

FC(F)COCOCS + S (hydrogen sulfide) → SCS + OCOCC(F)F: ΔH -2.0 kcal/mol
  broken: C-O in FC(F)COCOCS 79.5, S-H in S (hydrogen sulfide) 90.9
  formed: C-S in SCS 67.4, O-H in OCOCC(F)F 105.0

C#CCC(C)(C)C#C + Cl (hydrogen chloride) → C#CC(C)(C)CCl + C#C (acetylene): ΔH 10.6 kcal/mol
  broken: C-C in C#CCC(C)(C)C#C 126.9, Cl-H in Cl (hydrogen chloride) 103.0
  formed: C-Cl in C#CC(C)(C)CCl 86.1, C-H in C#C (acetylene) 133.2